Calculated bonds broken and formed (isolated molecules, 298.15 K, bond dissociation enthalpies in kJ/mol, machine-learned potential, ±3 kJ/mol):

O=c1cc(Cc2ccccc2)cc[nH]1 + hydrogen peroxide (OO) → O=c1cc(CO)cc[nH]1 + phenol (Oc1ccccc1); broken C-C in O=c1cc(Cc2ccccc2)cc[nH]1 382.8, O-O in hydrogen peroxide (OO) 209.5; formed C-O in O=c1cc(CO)cc[nH]1 341.8, C-O in phenol (Oc1ccccc1) 465.9; ΔH 592.3 - 807.7 = -215.4 kJ/mol